Distorted molecules, calculated positions (Å), displacements from the relaxed shape (Å), forces (eV/Å, ±0.009) and work on the way back, half of force times distance (eV). Atoms in the order of the SMILES, hydrogens last

## CC(=O)CCSSCC(C)C

atom x y z dx dy dz Fx Fy Fz work
C1 -2.77 -1.13 0.17 -0.04 0.00 -0.01 1.67 -1.22 0.06 0.03
C2 -1.95 -0.24 1.06 -0.01 -0.02 -0.01 0.33 0.59 -0.21 0.01
O3 -1.68 0.90 0.75 0.00 -0.02 -0.01 -0.08 0.04 -0.12 0.00
C4 -1.54 -0.79 2.39 0.02 -0.01 -0.04 -0.94 0.85 1.21 0.04
C5 -0.34 -0.13 3.04 -0.02 0.00 0.02 0.45 0.40 -2.93 0.03
S6 1.23 -0.90 2.49 -0.01 0.01 -0.02 0.16 -0.21 0.25 0.00
S7 0.98 -1.21 0.50 -0.03 -0.02 -0.01 0.09 -0.04 0.27 0.00
C8 1.34 0.43 -0.15 0.01 -0.03 0.02 -1.60 0.35 -0.38 0.02
C9 1.11 0.44 -1.65 0.03 -0.02 0.03 -1.02 0.33 -1.35 0.04
C10 1.14 1.88 -2.19 0.01 -0.02 0.00 0.86 0.30 1.18 0.00
C11 2.10 -0.43 -2.43 0.01 -0.02 -0.01 -0.53 0.71 0.26 0.01
H12 -2.11 -2.02 -0.11 0.00 -0.04 0.00 -0.84 1.00 0.27 0.02
H13 -3.09 -0.62 -0.70 -0.03 -0.02 0.01 -0.26 0.32 -0.52 0.00
H14 -3.59 -1.52 0.74 0.01 0.00 0.02 -0.67 -0.31 0.24 0.00
H15 -1.45 -1.85 2.34 0.00 0.01 -0.03 0.26 -1.04 -0.03 0.00
H16 -2.41 -0.60 3.06 0.01 -0.02 -0.02 0.25 -0.10 -0.41 -0.01
H17 -0.30 0.93 2.76 0.00 0.00 -0.01 -0.21 -0.22 0.17 0.00
H18 -0.30 -0.23 4.07 0.01 -0.01 -0.04 -0.12 -0.26 2.10 0.04
H19 2.34 0.70 0.05 -0.02 -0.03 0.00 1.25 0.20 0.44 0.02
H20 0.66 1.14 0.35 0.01 -0.01 0.03 0.39 -0.42 -0.33 0.00
H21 0.08 0.06 -1.88 0.00 -0.01 -0.03 0.58 0.13 0.40 0.01
H22 2.13 2.34 -2.00 0.01 0.00 0.01 -0.17 -0.24 0.00 0.00
H23 0.43 2.55 -1.69 0.04 0.03 0.00 -0.16 -0.26 -0.03 0.01
H24 0.99 1.95 -3.24 0.05 0.02 0.02 -0.29 -0.22 -0.70 0.02
H25 2.06 -1.44 -2.09 0.01 0.01 0.00 -0.03 -0.82 0.04 0.00
H26 3.10 -0.07 -2.24 0.00 -0.03 0.00 0.72 0.22 0.06 0.00
H27 1.92 -0.37 -3.50 0.01 0.01 -0.01 -0.10 -0.08 0.05 0.00

Sum of the work: 0.30 eV. Energy above the relaxed shape: 0.30 eV

## C/C(=C\[C@@H]1CO1)[S@@](C)=O

atom x y z dx dy dz Fx Fy Fz work
C1 0.11 -1.80 0.08 -0.02 -0.09 0.01 3.40 5.47 1.36 0.27
C2 -0.24 -0.25 -0.37 0.03 0.07 -0.06 -0.25 -5.26 -1.26 0.15
C3 -0.30 0.79 0.36 -0.01 0.01 -0.09 0.45 2.35 5.38 0.23
C4 0.14 0.82 1.86 -0.02 -0.03 0.01 -0.67 2.41 -1.46 0.04
C5 -0.52 1.75 2.82 -0.05 -0.04 0.04 1.33 0.77 -4.23 0.13
O6 0.83 2.06 2.18 0.03 -0.02 -0.03 -1.89 -0.71 0.65 0.03
S7 -0.92 -0.03 -1.99 -0.04 0.07 -0.01 1.84 -0.89 -0.93 0.06
C8 0.69 -0.36 -2.88 0.00 -0.01 -0.06 1.16 1.34 3.93 0.12
O9 -1.68 -1.24 -2.32 0.03 0.04 -0.01 -1.07 -0.47 0.02 0.03
H10 -0.49 -2.40 -0.43 0.01 0.02 0.04 -2.51 -2.67 -2.26 0.08
H11 -0.01 -1.92 1.17 -0.02 -0.04 0.03 0.05 0.15 -0.54 0.01
H12 1.19 -1.90 -0.21 0.02 0.00 -0.02 -1.03 -0.39 0.40 0.01
H13 -0.70 1.73 0.06 -0.05 0.02 0.03 -0.07 0.52 -0.52 0.00
H14 0.62 0.01 2.29 -0.02 0.04 0.03 0.78 -1.72 0.37 0.04
H15 -1.32 2.36 2.37 -0.03 -0.05 -0.06 0.25 -0.08 0.53 0.02
H16 -0.44 1.64 3.83 0.02 0.07 -0.01 -0.03 -0.45 2.17 0.03
H17 0.49 -0.27 -3.87 0.00 0.02 0.01 -0.46 0.05 -2.79 0.01
H18 1.15 -1.33 -2.58 0.08 0.01 -0.01 -0.70 0.53 -0.22 0.02
H19 1.36 0.48 -2.52 -0.03 0.05 0.00 -0.56 -0.94 -0.61 0.02

Sum of the work: 1.32 eV. Energy above the relaxed shape: 1.32 eV

## C=C(C)[C@@H]1NC(=O)[C@H]1[S@@](C)=O

atom x y z dx dy dz Fx Fy Fz work
C1 -0.55 -2.69 0.90 0.00 0.00 0.00 -0.02 0.02 -0.02 0.00
C2 -0.11 -1.47 1.22 0.00 0.00 0.00 -0.02 -0.02 -0.02 0.00
C3 0.98 -1.22 2.22 0.00 0.00 0.00 -0.02 0.01 0.02 0.00
C4 -0.65 -0.23 0.58 0.00 0.00 0.00 -0.96 -0.20 -0.19 0.00
N5 -1.81 -0.41 -0.38 -0.08 -0.01 0.01 7.55 1.71 -1.24 0.32
C6 -1.08 0.19 -1.44 0.00 0.00 0.00 -1.41 -0.57 0.58 0.00
O7 -1.40 0.47 -2.56 0.00 0.00 0.00 0.24 0.00 0.15 0.00
C8 0.20 0.37 -0.58 0.00 0.00 0.00 -0.75 -0.35 0.09 0.00
S9 0.68 2.08 -0.28 0.00 0.00 0.00 -0.12 0.02 0.00 0.00
C10 1.05 2.48 -1.99 0.00 0.00 0.00 0.03 -0.03 -0.01 0.00
O11 -0.56 2.80 0.09 0.00 0.00 0.00 0.07 0.00 0.00 0.00
H12 -0.13 -3.57 1.37 0.00 0.00 0.00 0.02 -0.02 0.02 0.00
H13 -1.33 -2.83 0.17 0.00 0.00 0.00 0.00 0.01 0.01 0.00
H14 1.79 -0.64 1.78 0.00 0.00 0.00 0.02 0.01 -0.01 0.00
H15 1.39 -2.15 2.60 0.00 0.00 0.00 0.00 -0.01 0.00 0.00
H16 0.60 -0.64 3.06 0.00 0.00 0.00 0.01 -0.01 -0.03 0.00
H17 -0.88 0.53 1.33 0.00 0.00 0.00 0.03 0.00 -0.01 0.00
H18 -2.72 -0.55 -0.26 0.00 0.00 0.00 -4.60 -0.61 0.66 0.00
H19 1.06 -0.22 -0.89 0.00 0.00 0.00 -0.04 -0.02 -0.01 0.00
H20 0.17 2.29 -2.59 0.00 0.00 0.00 -0.01 0.01 0.00 0.00
H21 1.33 3.53 -2.00 0.00 0.00 0.00 0.00 0.01 0.00 0.00
H22 1.89 1.87 -2.32 0.00 0.00 0.00 -0.02 0.02 0.00 0.00

Sum of the work: 0.32 eV. Energy above the relaxed shape: 0.30 eV

## CNC(=O)CC=[N+]=[N-]

atom x y z dx dy dz Fx Fy Fz work
C1 1.61 1.72 -1.08 -0.03 -0.06 -0.06 3.42 -0.58 4.99 0.18
N2 0.57 0.79 -0.85 0.03 -0.05 0.08 -4.80 1.73 -5.32 0.33
C3 0.54 -0.27 0.04 -0.02 -0.10 0.07 -1.29 3.87 -5.42 0.37
O4 1.50 -0.28 0.68 0.00 0.06 -0.04 3.61 -2.35 4.48 0.16
C5 -0.66 -1.11 -0.13 -0.02 -0.01 -0.09 3.67 -1.05 7.06 0.35
C6 -1.03 -1.31 1.35 0.07 0.05 -0.01 -6.42 1.11 -3.37 0.18
N7 -2.36 -1.22 1.64 -0.01 0.01 -0.02 0.33 -0.02 0.80 0.01
N8 -3.48 -1.09 1.98 -0.02 0.02 0.07 2.78 -0.30 -1.03 0.07
H9 1.70 2.37 -0.14 0.02 -0.05 0.00 0.09 -0.64 -1.23 -0.02
H10 1.53 2.38 -1.86 0.02 -0.01 0.05 -0.87 0.90 -2.00 0.06
H11 2.63 1.22 -1.13 0.05 -0.02 -0.05 -1.22 0.39 -0.14 0.03
H12 -0.22 1.06 -1.63 0.06 0.07 -0.14 1.98 -1.82 3.00 0.21
H13 -1.36 -0.66 -0.61 0.09 0.04 0.03 -4.48 3.00 -3.12 0.19
H14 -0.39 -1.97 -0.56 -0.09 0.05 -0.04 0.81 -3.11 -1.59 0.08
H15 -0.43 -1.59 2.09 0.00 0.03 -0.07 2.41 -1.13 2.89 0.12

Sum of the work: 2.33 eV. Energy above the relaxed shape: 2.37 eV

## N#CC/C(=C\c1ccc([N+](=O)[O-])cc1)C1CC1

atom x y z dx dy dz Fx Fy Fz work
N1 2.05 -2.48 -1.82 -0.06 0.04 0.00 7.01 -1.93 -1.51 0.25
C2 0.98 -2.31 -1.64 -0.05 -0.12 -0.07 -3.32 1.87 1.49 0.08
C3 -0.22 -1.70 -1.29 0.10 0.04 -0.06 -4.97 -2.23 1.99 0.35
C4 -0.52 -1.57 0.32 -0.04 -0.04 0.06 1.67 3.92 -0.11 0.12
C5 -0.44 -0.32 1.00 0.03 -0.01 0.17 0.76 -0.44 -9.77 0.82
C6 -0.26 1.17 0.24 -0.03 0.19 0.07 10.95 -18.81 -3.27 2.07
C7 -0.91 2.08 0.53 0.11 0.00 0.01 -12.90 11.90 6.56 0.68
C8 -0.81 3.32 -0.13 0.02 0.00 -0.06 -1.27 -2.47 2.39 0.08
C9 0.10 3.34 -1.01 -0.08 -0.11 0.00 3.12 4.39 -3.46 0.37
N10 0.47 4.75 -1.68 0.08 -0.01 -0.04 -9.14 -0.82 5.61 0.47
O11 -0.37 5.63 -1.42 -0.02 -0.04 -0.12 -0.66 -0.49 1.19 0.05
O12 1.28 4.96 -2.40 -0.01 0.11 0.07 8.61 -0.26 -6.14 0.27
C13 0.88 2.27 -1.28 -0.12 -0.13 0.09 7.36 15.88 -12.37 2.03
C14 0.81 1.23 -0.79 0.01 0.07 -0.02 -1.74 -18.16 8.62 0.73
C15 -0.72 -2.84 1.04 -0.05 -0.07 0.00 0.64 2.88 0.05 0.12
C16 0.40 -3.58 1.53 -0.14 -0.03 0.04 6.15 -3.79 -1.41 0.40
C17 -0.39 -2.91 2.52 -0.05 -0.04 0.02 -2.23 -0.52 2.40 -0.09
H18 -0.44 -0.86 -1.92 0.09 -0.03 -0.14 -0.13 0.20 0.27 0.03
H19 -0.92 -2.60 -1.59 0.11 -0.10 -0.03 0.26 1.98 0.39 0.09
H20 -0.58 -0.20 1.95 0.11 0.06 0.06 -1.07 0.29 6.02 -0.13
H21 -1.80 1.90 1.29 0.00 -0.06 0.03 1.96 0.88 -1.43 0.05
H22 -1.42 4.04 0.14 0.02 -0.13 -0.05 -2.58 3.70 0.98 0.29
H23 1.81 2.59 -2.12 0.02 0.04 -0.03 -2.68 -1.07 2.22 0.08
H24 1.42 0.26 -1.00 -0.04 -0.08 0.01 -0.98 2.16 0.44 0.06
H25 -1.54 -3.30 0.65 -0.04 0.08 -0.05 -2.11 -1.76 -0.54 0.01
H26 0.47 -4.75 1.41 -0.04 -0.12 -0.01 -0.64 2.26 0.47 0.13
H27 1.53 -3.23 1.34 0.02 -0.12 0.05 -2.81 -0.32 0.28 0.00
H28 -1.09 -3.64 3.12 -0.11 -0.16 0.01 1.48 2.00 -0.96 0.25
H29 0.04 -2.00 3.01 -0.02 0.00 0.02 -0.72 -1.24 -0.42 0.00

Sum of the work: 9.66 eV. Energy above the relaxed shape: 8.86 eV